Computed acidities (gas phase, 298.15 K, from a machine-learned potential, ±0.02 eV)

**CNS(=O)(=O)CF**

ion formed	atom	deprotonation enthalpy (eV)
C[N-]S(=O)(=O)CF	N	14.860
CNS(=O)(=O)[CH-]F	C	15.904

**N#CCc1ccccn1**

ion formed	atom	deprotonation enthalpy (eV)
N#C[CH-]c1ccccn1	C	15.030

**N#CC(N)CCF**

ion formed	atom	deprotonation enthalpy (eV)
N#C[C-](N)CCF	C	16.063
N#CC([NH-])CCF	N	16.146

**COC(=O)CC(N)CO**

ion formed	atom	deprotonation enthalpy (eV)
COC(=O)[CH-]C(N)CO	C	15.679
COC(=O)CC(N)C[O-]	O	16.008
COC(=O)CC([NH-])CO	N	16.417

**C=CC(C=O)CO**

ion formed	atom	deprotonation enthalpy (eV)
C=C[C-](C=O)CO	C	14.738
C=CC(C=O)C[O-]	O	15.824

**CC(=O)C(=O)CC(=O)O**

ion formed	atom	deprotonation enthalpy (eV)
CC(=O)C(=O)[CH-]C(=O)O	C	13.966
CC(=O)C(=O)CC(=O)[O-]	O	14.289

**O=[N+]([O-])C1COO1**

ion formed	atom	deprotonation enthalpy (eV)
O=[N+]([O-])[C-]1COO1	C	15.176

**CC(C)CC(O)CCO**

ion formed	atom	deprotonation enthalpy (eV)
CC(C)CC(O)CC[O-]	O	15.534
CC(C)CC([O-])CCO	O	15.593

**CCC(N)C(=O)OCO**

ion formed	atom	deprotonation enthalpy (eV)
CC[C-](N)C(=O)OCO	C	15.700
CCC([NH-])C(=O)OCO	N	16.528

**C=CC(=O)OCC=O**

ion formed	atom	deprotonation enthalpy (eV)
C=CC(=O)O[CH-]C=O	C	15.362